## Electron affinities of radicals (computed, isolated molecules, 298.15 K, ±3 kJ/mol)

| radical | anion | electron affinity (kJ/mol) |
| --- | --- | --- |
| CC(C)(C)c1cccc(C(=O)N[CH]C#N)c1 | CC(C)(C)c1cccc(C(=O)N[CH-]C#N)c1 | 171 |
| CC(C)(C)c1cccc(C(=O)N[CH]C(=O)O)c1 | CC(C)(C)c1cccc(C(=O)N[CH-]C(=O)O)c1 | 181 |
| CC(C)(C)c1cccc(C(=O)[N]CC#N)c1 | CC(C)(C)c1cccc(C(=O)[N-]CC#N)c1 | 346 |
| CC(C)(C)c1cccc(C(=O)[N]CC(=O)O)c1 | CC(C)(C)c1cccc(C(=O)[N-]CC(=O)O)c1 | 369 |
| CC(C)(C)c1cccc(C(=O)NCC([O])=O)c1 | CC(C)(C)c1cccc(C(=O)NCC(=O)[O-])c1 | 398 |